**Calculated proton affinities of C=NOC(=O)CC(N)=O (gas phase, 298.15 K, from a machine-learned potential, ±2 kJ/mol)**

ion formed: atom | proton affinity (kJ/mol)
- C=NOC(=O)CC(N)=[OH+]: O | 898
- C=[NH+]OC(=O)CC(N)=O: N | 848